## Bond dissociation enthalpies (calculated, isolated molecules, 298.15 K, ±0.02 eV)

### C=CCCOC(=O)O

{"bond": "C-O", "radicals_formed": "C=CCCO[C]=O + hydroxyl radical ([OH])", "bond_dissociation_enthalpy_ev": 4.851}
{"bond": "C-H", "radicals_formed": "[CH]=CCCOC(=O)O + hydrogen atom ([H])", "bond_dissociation_enthalpy_ev": 4.827}
{"bond": "O-H", "radicals_formed": "C=CCCOC([O])=O + hydrogen atom ([H])", "bond_dissociation_enthalpy_ev": 4.761}
{"bond": "C-H", "radicals_formed": "C=[C]CCOC(=O)O + hydrogen atom ([H])", "bond_dissociation_enthalpy_ev": 4.693}
{"bond": "C-O", "radicals_formed": "C=CCC[O] + O=[C]O", "bond_dissociation_enthalpy_ev": 4.419}
{"bond": "C-C", "radicals_formed": "vinyl radical ([CH]=C) + [CH2]COC(=O)O", "bond_dissociation_enthalpy_ev": 4.393}
{"bond": "C-H", "radicals_formed": "C=CC[CH]OC(=O)O + hydrogen atom ([H])", "bond_dissociation_enthalpy_ev": 4.291}
{"bond": "C-O", "radicals_formed": "[CH2]CC=C + [O]C(=O)O", "bond_dissociation_enthalpy_ev": 3.923}
{"bond": "C-H", "radicals_formed": "C=C[CH]COC(=O)O + hydrogen atom ([H])", "bond_dissociation_enthalpy_ev": 3.765}
{"bond": "C-C", "radicals_formed": "allyl radical ([CH2]C=C) + [CH2]OC(=O)O", "bond_dissociation_enthalpy_ev": 3.283}

### CC#CCOC(=O)O

{"bond": "C-C", "radicals_formed": "methyl radical ([CH3]) + [C]#CCOC(=O)O", "bond_dissociation_enthalpy_ev": 5.497}
{"bond": "C-C", "radicals_formed": "[C]#CC + [CH2]OC(=O)O", "bond_dissociation_enthalpy_ev": 5.267}
{"bond": "C-O", "radicals_formed": "CC#CCO[C]=O + hydroxyl radical ([OH])", "bond_dissociation_enthalpy_ev": 4.834}
{"bond": "O-H", "radicals_formed": "CC#CCOC([O])=O + hydrogen atom ([H])", "bond_dissociation_enthalpy_ev": 4.777}
{"bond": "C-O", "radicals_formed": "CC#CC[O] + O=[C]O", "bond_dissociation_enthalpy_ev": 4.398}
{"bond": "C-H", "radicals_formed": "[CH2]C#CCOC(=O)O + hydrogen atom ([H])", "bond_dissociation_enthalpy_ev": 3.967}
{"bond": "C-H", "radicals_formed": "CC#C[CH]OC(=O)O + hydrogen atom ([H])", "bond_dissociation_enthalpy_ev": 3.807}
{"bond": "C-O", "radicals_formed": "[CH2]C#CC + [O]C(=O)O", "bond_dissociation_enthalpy_ev": 3.263}

### CC(=O)CCOC(=O)O

{"bond": "C-O", "radicals_formed": "CC(=O)CCO[C]=O + hydroxyl radical ([OH])", "bond_dissociation_enthalpy_ev": 4.858}
{"bond": "O-H", "radicals_formed": "CC(=O)CCOC([O])=O + hydrogen atom ([H])", "bond_dissociation_enthalpy_ev": 4.783}
{"bond": "C-O", "radicals_formed": "CC(=O)CC[O] + O=[C]O", "bond_dissociation_enthalpy_ev": 4.432}
{"bond": "C-H", "radicals_formed": "CC(=O)C[CH]OC(=O)O + hydrogen atom ([H])", "bond_dissociation_enthalpy_ev": 4.318}
{"bond": "C-H", "radicals_formed": "[CH2]C(=O)CCOC(=O)O + hydrogen atom ([H])", "bond_dissociation_enthalpy_ev": 4.182}
{"bond": "C-H", "radicals_formed": "CC(=O)[CH]COC(=O)O + hydrogen atom ([H])", "bond_dissociation_enthalpy_ev": 4.080}
{"bond": "C-O", "radicals_formed": "[CH2]CC(C)=O + [O]C(=O)O", "bond_dissociation_enthalpy_ev": 3.902}
{"bond": "C-C", "radicals_formed": "methyl radical ([CH3]) + O=[C]CCOC(=O)O", "bond_dissociation_enthalpy_ev": 3.708}
{"bond": "C-C", "radicals_formed": "[CH2]C(C)=O + [CH2]OC(=O)O", "bond_dissociation_enthalpy_ev": 3.676}
{"bond": "C-C", "radicals_formed": "acetyl radical (C[C]=O) + [CH2]COC(=O)O", "bond_dissociation_enthalpy_ev": 3.662}